Calculated heats of reaction (isolated molecules, 298.15 K, machine-learned potential, ±0.03 eV)

| reaction | type | heat of reaction (eV) |
| --- | --- | --- |
| C=CSC(C=C)OC(C)=O + O (water) = C=CC(OC(C)=O)SCCO | addition of water to the C=C bond | -0.406 |
| C=CSC(C=C)OC(C)=O + BrBr (bromine) = C=CSC(OC(C)=O)C(Br)CBr | addition of bromine to the C=C bond | -1.228 |
| FC(F)c1nccc2ccccc12 + ClCl (chlorine) = FC(F)c1ncc(Cl)c2ccccc12 + Cl (hydrogen chloride) | chlorination of the aromatic ring | -1.232 |
| FC(F)c1nccc2ccccc12 + O[N+](=O)[O-] (nitric acid) = O=[N+]([O-])c1ccc2ccnc(C(F)F)c2c1 + O (water) | nitration of the aromatic ring with nitric acid | -1.247 |